Bonds broken and formed (calculated, isolated molecules, 298.15 K, bond dissociation enthalpies in kcal/mol, ±0.7 kcal/mol):

CC(C)CC(=O)c1cccc(-c2ccccc2)c1 + S (hydrogen sulfide) → O=C(CS)c1cccc(-c2ccccc2)c1 + CCC (propane): ΔH 6.9 kcal/mol
  broken: C-C in CC(C)CC(=O)c1cccc(-c2ccccc2)c1 82.7, S-H in S (hydrogen sulfide) 90.9
  formed: C-S in O=C(CS)c1cccc(-c2ccccc2)c1 68.3, C-H in CCC (propane) 98.4